Acidities of C[Si](C)(C)COC(=O)Cc1ccncc1, computed (gas phase, 298.15 K, ±3 kJ/mol)

ion formed: atom; deprotonation enthalpy (kJ/mol)
C[Si](C)(C)COC(=O)[CH-]c1ccncc1: C; 1439